Computed geometry (gas phase, Å, at the energy minimum):

CC(C)(C)C(C)(C)c1c[nH]c(OCBr)c1/C=N/C1CC1, C16H25BrN2O

45
C16H25BrN2O
C -1.2107 0.2369 -1.6288
C -2.3387 0.3423 -0.5992
C -3.2539 1.4923 -1.0342
C -3.1427 -0.9583 -0.6682
C -1.7777 0.5835 0.8552
C -1.2248 2.0129 0.9948
C -2.9078 0.4775 1.8909
C -0.7158 -0.4486 1.2115
C -0.9686 -1.5768 1.9565
N 0.1868 -2.3061 2.0738
C 1.1805 -1.6725 1.4113
O 2.4331 -2.1947 1.4702
C 2.8768 -2.7965 0.2995
Br 1.9801 -4.5211 -0.0159
C 0.6890 -0.5035 0.8580
C 1.5007 0.4659 0.1377
N 2.6179 0.1652 -0.4069
C 3.3276 1.2282 -1.0302
C 4.1527 0.8736 -2.2362
C 4.8277 1.1853 -0.9326
H -0.5892 -0.6405 -1.4560
H -0.5672 1.1170 -1.6302
H -1.6442 0.1505 -2.6263
H -3.6927 1.2528 -2.0038
H -4.0742 1.6556 -0.3363
H -2.7060 2.4276 -1.1446
H -4.0750 -0.8910 -0.1087
H -2.5663 -1.8010 -0.2858
H -3.3985 -1.1707 -1.7069
H -0.6039 2.0888 1.8875
H -0.6342 2.3281 0.1382
H -2.0453 2.7223 1.0965
H -2.5131 0.6955 2.8834
H -3.3651 -0.5083 1.9193
H -3.6931 1.2007 1.6776
H -1.8751 -1.9269 2.4128
H 0.2988 -3.1915 2.5324
H 2.6788 -2.1868 -0.5729
H 3.9253 -3.0286 0.4278
H 1.1296 1.4893 0.0935
H 2.8554 2.2069 -1.0167
H 4.2135 1.5992 -3.0323
H 4.1197 -0.1594 -2.5461
H 5.3492 2.1248 -0.8360
H 5.2406 0.3600 -0.3740

Rotational constants (GHz): 0.304, 0.189, 0.140

COc1cccc(C(=O)OCN(C)C)c1, C11H15NO3

30
C11H15NO3
C 2.3116 -4.0485 -0.9083
O 1.0406 -4.0002 -1.5302
C 0.2339 -2.9628 -1.1903
C -1.0245 -2.9473 -1.7990
C -1.9200 -1.9315 -1.5144
C -1.5811 -0.9152 -0.6231
C -0.3277 -0.9353 -0.0248
C 0.1113 0.1223 0.9272
O 1.2113 0.1551 1.4270
O -0.8517 1.0260 1.1608
C -0.4992 2.1643 2.0166
N -0.2012 3.3374 1.2876
C 1.0235 3.2497 0.5094
C -1.3148 3.8215 0.4907
C 0.5865 -1.9555 -0.3026
H 2.7967 -4.9397 -1.2910
H 2.9077 -3.1706 -1.1611
H 2.2154 -4.1207 0.1759
H -1.2739 -3.7411 -2.4884
H -2.8907 -1.9294 -1.9892
H -2.2746 -0.1213 -0.3955
H 0.3474 1.8692 2.6272
H -1.3907 2.3184 2.6170
H 1.2785 4.2402 0.1369
H 1.8320 2.8872 1.1391
H 0.9272 2.5741 -0.3505
H -1.5393 3.1688 -0.3614
H -1.0772 4.8136 0.1111
H -2.2037 3.8948 1.1153
H 1.5465 -1.9236 0.1878

Rotational constants (GHz): 1.302, 0.289, 0.255

C=C[C@H](OC/C=C/c1ccc(N)cc1)C(=O)OC, C14H17NO3

35
C14H17NO3
C -5.1992 0.6836 0.6542
C -4.1658 0.7017 -0.1820
C -2.8725 -0.0219 0.0707
O -2.9429 -0.7318 1.2716
C -2.0169 -1.8181 1.3333
C -0.5984 -1.3560 1.2861
C 0.2083 -1.5943 0.2451
C 1.5625 -1.0665 0.0644
C 2.0530 0.0143 0.8071
C 3.3328 0.5020 0.6017
C 4.1706 -0.0718 -0.3601
N 5.4791 0.3820 -0.5219
C 3.6867 -1.1419 -1.1135
C 2.4020 -1.6214 -0.9041
C -1.7477 1.0179 0.0751
O -1.2920 1.5597 1.0445
O -1.3709 1.2813 -1.1856
C -0.3460 2.2764 -1.3035
H -5.1553 0.1251 1.5766
H -6.1022 1.2289 0.4232
H -4.2020 1.2662 -1.1054
H -2.6721 -0.6976 -0.7701
H -2.2451 -2.3171 2.2730
H -2.2136 -2.5126 0.5088
H -0.2703 -0.7372 2.1117
H -0.1626 -2.2234 -0.5600
H 1.4166 0.4991 1.5353
H 3.6896 1.3406 1.1862
H 5.8754 0.2022 -1.4290
H 5.6293 1.3344 -0.2349
H 4.3197 -1.5978 -1.8638
H 2.0429 -2.4489 -1.5028
H -0.2012 2.4197 -2.3680
H 0.5701 1.9222 -0.8363
H -0.6620 3.2010 -0.8277

Rotational constants (GHz): 0.937, 0.212, 0.192

C=C[C@H](OC/C=C\c1ccc(N)cc1)C(=O)OC, C14H17NO3

35
C14H17NO3
C 0.5563 3.9012 -1.7966
C 1.4164 3.1801 -1.0833
C 1.0018 2.0591 -0.1803
O 1.6343 2.2593 1.0588
C 1.2609 1.2918 2.0416
C -0.1588 1.4953 2.4750
C -1.2058 0.7108 2.1814
C -1.1898 -0.5547 1.4275
C -0.2563 -1.5706 1.6464
C -0.2553 -2.7266 0.8780
C -1.1984 -2.9075 -0.1342
N -1.1444 -4.0272 -0.9678
C -2.1572 -1.9133 -0.3396
C -2.1536 -0.7654 0.4365
C 1.4272 0.7325 -0.8160
O 2.4677 0.1651 -0.6105
O 0.4842 0.3009 -1.6602
C 0.8080 -0.9184 -2.3408
H 0.8942 4.6903 -2.4519
H -0.5082 3.7158 -1.7434
H 2.4829 3.3631 -1.1302
H -0.0874 2.0413 -0.0813
H 1.9451 1.4589 2.8710
H 1.4367 0.2910 1.6522
H -0.3521 2.4225 3.0019
H -2.1891 1.0595 2.4804
H 0.4672 -1.4692 2.4429
H 0.4831 -3.4959 1.0652
H -0.6996 -4.8293 -0.5533
H -2.0271 -4.2755 -1.3831
H -2.9025 -2.0399 -1.1145
H -2.9025 -0.0043 0.2576
H -0.0496 -1.1400 -2.9653
H 1.7031 -0.7843 -2.9432
H 0.9689 -1.7164 -1.6212

Rotational constants (GHz): 0.635, 0.323, 0.269